Computed electron affinities of radicals (gas phase, 298.15 K, ±0.5 kcal/mol):

radical                          anion                             electron affinity (kcal/mol)
[C]#Cc1coc(C)n1                  [C-]#Cc1coc(C)n1                  72.3
CCC[N]C(=O)OCNC(C)=O             CCC[N-]C(=O)OCNC(C)=O             71.3
CCCNC(=O)OC[N]C(C)=O             CCCNC(=O)OC[N-]C(C)=O             70.2
[CH2]C(=O)NCOC(=O)NCCC           [CH2-]C(=O)NCOC(=O)NCCC           41.9
O=C([CH]CO)Oc1ccccc1             O=C([CH-]CO)Oc1ccccc1             54.7
[O]CCC(=O)Oc1ccccc1              O=C(CC[O-])Oc1ccccc1              55.7
CC(C)COC[O]                      CC(C)COC[O-]                      53.1
[CH2]C(=O)c1ccc(OS(C)(=O)=O)cc1  [CH2-]C(=O)c1ccc(OS(C)(=O)=O)cc1  55.8
[CH2]S(=O)(=O)Oc1ccc(C(C)=O)cc1  [CH2-]S(=O)(=O)Oc1ccc(C(C)=O)cc1  69.6
[CH2]C(=O)NCC(=O)N(C)CCN         [CH2-]C(=O)NCC(=O)N(C)CCN         41.1
CC(=O)[N]CC(=O)N(C)CCN           CC(=O)[N-]CC(=O)N(C)CCN           70.4
CC(=O)N[CH]C(=O)N(C)CCN          CC(=O)N[CH-]C(=O)N(C)CCN          39.0
C=C[C](N)C(=O)NCNC(C)=O          C=C[C-](N)C(=O)NCNC(C)=O          37.7
C=CC(N)C(=O)[N]CNC(C)=O          C=CC(N)C(=O)[N-]CNC(C)=O          81.0
C=CC(N)C(=O)NC[N]C(C)=O          C=CC(N)C(=O)NC[N-]C(C)=O          71.2
[CH2]C(=O)NCNC(=O)C(N)C=C        C=CC(N)C(=O)NCNC([CH2-])=O        46.5
CC(=N)OC[CH]C(=O)O               CC(=N)OC[CH-]C(=O)O               51.1
CC(=N)OCCC([O])=O                CC(=N)OCCC(=O)[O-]                83.3